## Bond lengths and angles, computed (gas phase, atoms numbered as in the SMILES, hydrogens last)

### COC(=O)CNC(=O)[C@@H](N)O

| bond | length (Å) |
| --- | --- |
| C1-O2 | 1.435 |
| O2-C3 | 1.334 |
| C3=O4 | 1.204 |
| C3-C5 | 1.506 |
| C5-N6 | 1.436 |
| N6-C7 | 1.339 |
| C7=O8 | 1.224 |
| C7-C9 | 1.531 |
| C9-N10 | 1.436 |
| C9-O11 | 1.404 |

| angle | value (degrees) |
| --- | --- |
| C1-O2-C3 | 114.6 |
| O2-C3-O4 | 124.6 |
| O2-C3-C5 | 110.8 |
| O4-C3-C5 | 124.7 |
| C3-C5-N6 | 109.2 |
| C5-N6-C7 | 120.9 |
| N6-C7-O8 | 123.9 |
| N6-C7-C9 | 115.8 |
| O8-C7-C9 | 120.3 |
| C7-C9-N10 | 110.9 |
| C7-C9-O11 | 108.2 |
| N10-C9-O11 | 113.7 |

### COC(=O)CNC(=O)[C@@H](N)c1ccccc1

| bond | length (Å) |
| --- | --- |
| C1-O2 | 1.434 |
| O2-C3 | 1.335 |
| C3=O4 | 1.205 |
| C3-C5 | 1.505 |
| C5-N6 | 1.435 |
| N6-C7 | 1.346 |
| C7=O8 | 1.220 |
| C7-C9 | 1.530 |
| C9-N10 | 1.460 |
| C9-C11 | 1.514 |
| C11:C12 | 1.394 |
| C12:C13 | 1.389 |
| C13:C14 | 1.391 |
| C14:C15 | 1.390 |
| C15:C16 | 1.392 |
| C16:C11 | 1.394 |

| angle | value (degrees) |
| --- | --- |
| C1-O2-C3 | 114.5 |
| O2-C3-O4 | 124.3 |
| O2-C3-C5 | 110.8 |
| O4-C3-C5 | 124.9 |
| C3-C5-N6 | 109.3 |
| C5-N6-C7 | 120.5 |
| N6-C7-O8 | 123.4 |
| N6-C7-C9 | 115.1 |
| O8-C7-C9 | 121.4 |
| C7-C9-N10 | 110.8 |
| C7-C9-C11 | 107.7 |
| N10-C9-C11 | 110.9 |
| C9-C11-C12 | 119.4 |
| C9-C11-C16 | 121.3 |